# Reaction energies, calculated (isolated molecules, 298.15 K, ±4 kJ/mol)

reaction	reaction enthalpy (kJ/mol)
CC(=O)NC1(OC(F)(F)F)CC(C(N)=O)C1[N+](=O)[O-] + ClCl ⇌ CC(=O)NC1(OC(F)(F)F)C(Cl)C(C(N)=O)C1[N+](=O)[O-] + Cl	-110
CC(=O)NC1(OC(F)(F)F)CC(C(N)=O)C1[N+](=O)[O-] + O ⇌ CC(=O)NC1(OC(F)(F)F)CC(C(=O)O)C1[N+](=O)[O-] + N	11
CC(=O)NC1(OC(F)(F)F)CC(C(N)=O)C1[N+](=O)[O-] + [H][H] ⇌ CC(=O)NC(C)(OC(F)(F)F)C(CC(N)=O)[N+](=O)[O-]	-122
CC(=O)NC1(OC(F)(F)F)CC(C(N)=O)C1[N+](=O)[O-] + C ⇌ CC(=O)NC1(OC(F)(F)F)CC(C)C1[N+](=O)[O-] + NC=O	31
CC(=O)NC1(S(C)(=O)=O)CCN(B(O)O)C1 + ClCl ⇌ CS(=O)(=O)C1(NC(=O)CCl)CCN(B(O)O)C1 + Cl	-103
CC(=O)NC1(S(C)(=O)=O)CCN(B(O)O)C1 + C ⇌ CC + CS(=O)(=O)C1(NC=O)CCN(B(O)O)C1	52
CC(=O)NC1(S(C)(=O)=O)CCN(B(O)O)C1 + ClCl ⇌ CC(=O)NC1(S(C)(=O)=O)CCN(B(O)O)C1Cl + Cl	-122
CC(=O)NC1(S(C)(=O)=O)CCN(B(O)O)C1 + O ⇌ CC(=O)O + CS(=O)(=O)C1(N)CCN(B(O)O)C1	11